Computed enthalpies of isomers (isolated molecules, 298.15 K, ±1.2 kJ/mol)

**C8H18BrP**

isomer,enthalpy above the lowest of these (kJ/mol)
CP(C)[C@H](Br)CC(C)(C)C,1
CC(C)[C@H](Br)CCP(C)C,0

**C12H17NO**

isomer,enthalpy above the lowest of these (kJ/mol)
CO[C@@H]1CC[C@@H](c2ccncc2)CC1,1
CO[C@@H]1CC[C@H](c2ccncc2)CC1,0

**C11H11NO**

isomer,enthalpy above the lowest of these (kJ/mol)
N#C[C@H](O)/C=C\Cc1ccccc1,9
N#C[C@H](O)/C=C/Cc1ccccc1,0

**C11H15NO3**

isomer,enthalpy above the lowest of these (kJ/mol)
CO/C(CCO)=N/COc1ccccc1,0
CO/C(CCO)=N\COc1ccccc1,7

**C17H28ClNSi**

isomer,enthalpy above the lowest of these (kJ/mol)
C[Si](C)(CCCC[C@H]1CCCC[C@H]1Cl)c1cccnc1,0
C[Si](C)(CCCC[C@H]1CCCC[C@@H]1Cl)c1cccnc1,0

**C13H16ClFO4S**

isomer,enthalpy above the lowest of these (kJ/mol)
COCOc1ccc2c(c1CO)[C@](O)(Cl)C[C@@H](F)[C@@H]2S,11
COCOc1ccc2c(c1CO)[C@](O)(Cl)C[C@H](F)[C@H]2S,10
COCOc1ccc2c(c1CO)[C@](O)(Cl)C[C@H](F)[C@@H]2S,2
COCOc1ccc2c(c1CO)[C@](O)(Cl)C[C@@H](F)[C@H]2S,0